## Isomers of C7H13BO3 (calculated, gas phase, 298.15 K, from a machine-learned potential, ±0.5 kcal/mol)

| isomer | ΔH relative to the lowest isomer listed (kcal/mol) |
| --- | --- |
| OB(O)[C@@H]1CC[C@@H]2CCO[C@@H]21 | 0.0 |
| O=C[C@H]1CC[C@H](B(O)O)CC1 | 0.2 |
| O=C(CB(O)O)CC1CCC1 | 11.3 |
| CO[C@@H]1C=CCC[C@@H]1B(O)O | 16.4 |
| OCC/C=C(\B(O)O)C1CC1 | 32.1 |